## Conformers, computed (isolated molecules, atoms numbered as in the SMILES, hydrogens last, ±0.004 eV)

### C=C[C@@H](Cc1ccccc1)N=O

conformer,shape,ΔE (eV)
1,C1-C2-C3-C4 117°; C2-C3-C4-C5 -69°; C3-C4-C5-C6 95°; C2-C3-N11-O12 130°,0.000
2,C1-C2-C3-C4 124°; C2-C3-C4-C5 -176°; C3-C4-C5-C6 87°; C2-C3-N11-O12 121°,0.004
3,C1-C2-C3-C4 113°; C2-C3-C4-C5 54°; C3-C4-C5-C6 83°; C2-C3-N11-O12 -1°,0.025
4,C1-C2-C3-C4 -7°; C2-C3-C4-C5 -176°; C3-C4-C5-C6 85°; C2-C3-N11-O12 95°,0.032
5,C1-C2-C3-C4 120°; C2-C3-C4-C5 -73°; C3-C4-C5-C6 97°; C2-C3-N11-O12 -105°,0.033

### C=C[C@@H](Cc1cccs1)N=O

conformer,shape,ΔE (eV)
1,C1-C2-C3-C4 119°; C2-C3-C4-C5 -60°; C3-C4-C5-C6 109°; C2-C3-N10-O11 134°,0.000
2,C1-C2-C3-C4 124°; C2-C3-C4-C5 -177°; C3-C4-C5-C6 -92°; C2-C3-N10-O11 122°,0.002
3,C1-C2-C3-C4 117°; C2-C3-C4-C5 55°; C3-C4-C5-C6 78°; C2-C3-N10-O11 1°,0.026
4,C1-C2-C3-C4 -7°; C2-C3-C4-C5 -177°; C3-C4-C5-C6 -90°; C2-C3-N10-O11 93°,0.028
5,C1-C2-C3-C4 123°; C2-C3-C4-C5 48°; C3-C4-C5-C6 74°; C2-C3-N10-O11 114°,0.045

### C=CC[C@@H](CC(=C)C)N=O

conformer,shape,ΔE (eV)
1,C1-C2-C3-C4 -118°; C2-C3-C4-C5 70°; C3-C4-C5-C6 -177°; C4-C5-C6-C7 -116°; C3-C4-N9-O10 118°,0.000
2,C1-C2-C3-C4 116°; C2-C3-C4-C5 176°; C3-C4-C5-C6 -63°; C4-C5-C6-C7 116°; C3-C4-N9-O10 127°,0.001
3,C1-C2-C3-C4 121°; C2-C3-C4-C5 -58°; C3-C4-C5-C6 -63°; C4-C5-C6-C7 118°; C3-C4-N9-O10 139°,0.009
4,C1-C2-C3-C4 121°; C2-C3-C4-C5 176°; C3-C4-C5-C6 -172°; C4-C5-C6-C7 5°; C3-C4-N9-O10 108°,0.021
5,C1-C2-C3-C4 120°; C2-C3-C4-C5 -53°; C3-C4-C5-C6 -174°; C4-C5-C6-C7 -113°; C3-C4-N9-O10 127°,0.034